**Calculated bond dissociation enthalpies (isolated molecules, 298.15 K, ±0.5 kcal/mol)**

**NC(O)Cc1ccc(F)cc1**

bond	radicals formed	bond dissociation enthalpy (kcal/mol)
C-C	N[CH]O + [CH2]c1ccc(F)cc1	76.0
C-N	amino radical ([NH2]) + O[CH]Cc1ccc(F)cc1	89.3
C-H	NC(O)[CH]c1ccc(F)cc1 + hydrogen atom ([H])	91.3
C-H	N[C](O)Cc1ccc(F)cc1 + hydrogen atom ([H])	93.9
C-O	N[CH]Cc1ccc(F)cc1 + hydroxyl radical ([OH])	94.7
N-H	[NH]C(O)Cc1ccc(F)cc1 + hydrogen atom ([H])	101.9
C-C	[CH2]C(N)O + Fc1cc[c]cc1	105.5
O-H	NC([O])Cc1ccc(F)cc1 + hydrogen atom ([H])	106.3
C-H	NC(O)Cc1[c]cc(F)cc1 + hydrogen atom ([H])	113.1
C-H	NC(O)Cc1c[c]c(F)cc1 + hydrogen atom ([H])	115.1
C-F	NC(O)Cc1cc[c]cc1 + fluorine atom ([F])	126.5

**NC(O)Cc1ccccc1**

bond	radicals formed	bond dissociation enthalpy (kcal/mol)
C-C	N[CH]O + benzyl radical ([CH2]c1ccccc1)	76.1
C-N	amino radical ([NH2]) + O[CH]Cc1ccccc1	89.3
C-H	NC(O)[CH]c1ccccc1 + hydrogen atom ([H])	91.4
C-H	N[C](O)Cc1ccccc1 + hydrogen atom ([H])	94.0
C-O	N[CH]Cc1ccccc1 + hydroxyl radical ([OH])	94.9
N-H	[NH]C(O)Cc1ccccc1 + hydrogen atom ([H])	101.9
C-C	[CH2]C(N)O + phenyl radical ([c]1ccccc1)	104.9
O-H	NC([O])Cc1ccccc1 + hydrogen atom ([H])	106.5
C-H	NC(O)Cc1c[c]ccc1 + hydrogen atom ([H])	112.6
C-H	NC(O)Cc1[c]cccc1 + hydrogen atom ([H])	112.8
C-H	NC(O)Cc1cc[c]cc1 + hydrogen atom ([H])	112.9

**NC(O)Cc1cccs1**

bond	radicals formed	bond dissociation enthalpy (kcal/mol)
C-C	N[CH]O + [CH2]c1cccs1	73.7
C-H	NC(O)[CH]c1cccs1 + hydrogen atom ([H])	87.9
C-N	amino radical ([NH2]) + O[CH]Cc1cccs1	89.3
C-H	N[C](O)Cc1cccs1 + hydrogen atom ([H])	93.9
C-O	N[CH]Cc1cccs1 + hydroxyl radical ([OH])	94.7
N-H	[NH]C(O)Cc1cccs1 + hydrogen atom ([H])	102.1
O-H	NC([O])Cc1cccs1 + hydrogen atom ([H])	106.9
C-C	[CH2]C(N)O + [c]1cccs1	110.3
C-H	NC(O)Cc1c[c]cs1 + hydrogen atom ([H])	115.4
C-H	NC(O)Cc1[c]ccs1 + hydrogen atom ([H])	115.6
C-H	NC(O)Cc1cc[c]s1 + hydrogen atom ([H])	117.8